Relaxed molecules, computed positions (Å). Atoms in no particular order

atom	x (Å)	y (Å)	z (Å)
O1	0.21	0.27	-2.71
C2	0.22	0.51	0.94
O3	0.62	0.28	-0.37
H4	-0.57	1.23	1.08
S5	-0.50	0.35	-1.49
H6	-0.77	-1.72	-1.65
C7	0.83	-0.11	1.94
H8	0.56	0.10	2.96
O9	-1.27	-1.00	-1.24
Cl10	2.08	-1.26	1.72
O11	-1.42	1.37	-1.18

SMILES: O=S(=O)(O)O/C=C\Cl

atom	x (Å)	y (Å)	z (Å)
H1	-1.82	-2.17	0.29
N2	-1.35	-0.82	1.80
H3	3.06	-0.77	-1.07
C4	-1.95	-0.10	2.91
C5	-2.32	-1.44	0.93
C6	0.00	-0.16	-0.13
H7	0.96	2.52	-1.69
H8	1.65	-1.11	-2.09
H9	0.22	1.13	-2.52
C10	2.39	0.92	-2.44
H11	-2.83	-0.71	0.29
H12	0.34	0.37	1.87
H13	1.77	1.00	0.11
H14	3.23	1.52	-2.10
H15	-1.16	0.27	3.56
H16	-0.63	-0.68	-0.84
H17	-3.06	-1.96	1.53
H18	-2.58	-0.78	3.48
C19	-0.30	-0.16	1.18
C20	2.19	-0.33	-1.56
C21	1.05	1.45	-1.89
H22	-2.56	0.74	2.58
H23	2.48	0.78	-3.52
C24	1.21	0.50	-0.68

SMILES: CN(C)/C=C/C1CCC1

atom	x (Å)	y (Å)	z (Å)
C1	-1.74	-1.00	0.44
C2	2.39	1.47	0.62
N3	0.36	0.21	0.50
O4	-3.83	-2.49	0.24
B5	-2.57	-2.14	-0.19
H6	-2.65	-3.55	-1.51
H7	2.01	-0.22	-0.64
C8	2.90	2.65	0.29
O9	1.12	1.35	-1.46
C10	1.48	0.67	-0.28
O11	-2.04	-2.87	-1.22
H12	-0.02	0.87	1.16
H13	-2.14	-0.40	1.25
H14	-0.09	-1.30	-0.83
H15	0.61	2.13	-1.20
H16	2.62	1.01	1.57
H17	3.54	3.19	0.97
H18	-4.13	-1.95	0.97
H19	2.70	3.10	-0.67
C20	-0.50	-0.73	-0.01

SMILES: C=C[C@H](O)N/C=C/B(O)O